**Bonds broken and formed, calculated (isolated molecules, 298.15 K, bond dissociation enthalpies in kcal/mol, from a machine-learned potential, ±0.5 kcal/mol)**

COC(=O)CC(=O)CC(F)F + N (ammonia) → NCC(F)F + COC(=O)CC=O: ΔH 14.4 kcal/mol
  broken: C-C in COC(=O)CC(=O)CC(F)F 85.7, N-H in N (ammonia) 107.2
  formed: C-N in NCC(F)F 88.6, C-H in COC(=O)CC=O 89.9